A distorted molecule: computed positions (Å) and forces (eV/Å, ±0.009); atoms in the order of the SMILES, hydrogens last

CC(=O)C/C=N\C(=O)CS:

Energy above the relaxed shape: 0.288 eV

atom,x (Å),y (Å),z (Å),Fx (eV/Å),Fy (eV/Å),Fz (eV/Å)
C1,0.768,-2.133,1.625,-1.314,0.669,-0.362
C2,-0.443,-2.082,0.687,1.005,-3.050,-0.147
O3,-0.903,-3.114,0.203,0.177,0.884,0.455
C4,-0.982,-0.790,0.275,-0.248,2.762,-0.232
C5,-0.541,-0.462,-1.159,-0.099,-0.950,-0.435
N6,0.298,0.409,-1.575,-0.709,-0.032,0.946
C7,0.931,1.270,-0.623,0.002,-0.853,-1.585
O8,1.775,0.841,0.117,0.198,0.190,0.663
C9,0.608,2.713,-0.855,0.335,0.096,2.523
S10,-1.105,3.049,-0.327,0.436,0.276,0.122
H11,0.427,-1.715,2.579,0.373,0.008,-0.039
H12,1.528,-1.499,1.190,0.291,0.265,0.139
H13,1.122,-3.138,1.750,-0.013,-0.379,-0.011
H14,-0.617,0.025,0.937,-0.416,-0.487,-0.287
H15,-2.084,-0.832,0.292,0.458,0.026,-0.019
H16,-0.972,-1.157,-1.911,0.321,0.541,0.400
H17,0.814,3.002,-1.840,-0.003,0.338,-1.429
H18,1.279,3.274,-0.175,-0.528,-0.109,-0.344
H19,-1.667,2.512,-1.394,-0.263,-0.195,-0.358